## Bond dissociation enthalpies (computed, isolated molecules, 298.15 K, ±2 kJ/mol)

### CC(C)(C)c1ccnc(O)c1

bond: radicals formed | bond dissociation enthalpy (kJ/mol)
- C-C: methyl radical ([CH3]) + C[C](C)c1ccnc(O)c1 | 320
- C-C: tert-butyl radical (C[C](C)C) + Oc1c[c]ccn1 | 416
- C-O: CC(C)(C)c1c[c]ncc1 + hydroxyl radical ([OH]) | 481
- C-H: [CH2]C(C)(C)c1ccnc(O)c1 + hydrogen atom ([H]) | 429
- C-H: CC(C)(C)c1[c]cnc(O)c1 + hydrogen atom ([H]) | 475
- C-H: CC(C)(C)c1c[c]nc(O)c1 + hydrogen atom ([H]) | 455
- O-H: CC(C)(C)c1ccnc([O])c1 + hydrogen atom ([H]) | 405
- C-H: CC(C)(C)c1[c]c(O)ncc1 + hydrogen atom ([H]) | 476

### CCc1ccnc(O)c1

- C-C: methyl radical ([CH3]) + [CH2]c1ccnc(O)c1 | 331
- C-C: ethyl radical ([CH2]C) + Oc1c[c]ccn1 | 430
- C-O: CCc1c[c]ncc1 + hydroxyl radical ([OH]) | 481
- C-H: [CH2]Cc1ccnc(O)c1 + hydrogen atom ([H]) | 426
- C-H: C[CH]c1ccnc(O)c1 + hydrogen atom ([H]) | 370
- C-H: CCc1[c]cnc(O)c1 + hydrogen atom ([H]) | 480
- C-H: CCc1c[c]nc(O)c1 + hydrogen atom ([H]) | 454
- O-H: CCc1ccnc([O])c1 + hydrogen atom ([H]) | 406
- C-H: CCc1[c]c(O)ncc1 + hydrogen atom ([H]) | 480